Calculated geometry (gas phase, Å, at the energy minimum)

38
C12H22N2O2
H -4.035 -1.387 -1.287
C -0.154 0.817 0.454
H 0.154 1.666 -2.210
C -0.268 -0.479 -0.360
C 1.305 1.020 0.868
H -0.499 3.282 -2.000
H 1.015 2.859 -1.215
H 1.919 1.151 -0.028
H 3.623 -4.058 1.820
H -1.479 4.018 0.208
H 1.403 1.934 1.453
H 3.756 -3.025 0.436
C -0.943 3.205 0.697
C 1.837 -0.160 1.669
C -2.108 -0.656 -2.006
H -3.601 -1.831 -2.950
O 1.581 -2.956 2.720
C -0.758 2.035 -0.264
H -2.261 -1.119 -0.028
C 2.178 -2.625 1.713
N 3.300 -3.268 1.293
O -1.419 -0.264 -2.933
C 1.730 -1.453 0.861
H -0.318 -1.848 1.305
H -4.093 -0.183 -2.590
H 1.260 -0.286 2.588
H 2.875 0.012 1.961
H 2.371 -1.371 -0.023
C 0.288 -1.673 0.411
C -3.554 -1.044 -2.201
H -1.511 2.909 1.580
H 0.273 -0.362 -1.301
H 0.215 -2.567 -0.212
C 0.032 2.477 -1.493
H -1.753 1.734 -0.604
H -0.738 0.663 1.373
N -1.640 -0.772 -0.736
H 0.016 3.603 1.032
SMILES: CC(=O)N[C@@H]1C[C@H](C(N)=O)CC[C@H]1C(C)C